## Electron affinities of radicals (calculated, isolated molecules, 298.15 K, from a machine-learned potential, ±0.02 eV)

radical                  anion                     electron affinity (eV)
[O]P(=O)(O)c1ccc(C=O)o1  O=Cc1ccc(P(=O)([O-])O)o1  4.878